**Computed geometry (isolated molecules, Å, at the energy minimum)**

C[Si](C)(C)[SiH2]Cc1ccc(C(F)(F)F)cc1, C11H17F3Si2:

33
C[Si](C)(C)[SiH2]Cc1ccc(C(F)(F)F)cc1
H -2.7795 -0.4231 2.4780
H -1.9592 1.6486 -1.8586
C -1.2568 -0.9989 -1.8893
H 2.6812 0.1477 -2.6281
H 0.5842 -2.4559 -0.5100
C -0.0533 -2.1878 1.5153
F 0.3409 -2.0160 4.2489
H -2.9474 -0.1054 0.0400
F -1.4150 -0.7956 4.5218
F -1.6122 -2.9147 4.2183
C 2.5163 0.2793 -1.5578
H 1.7952 3.1298 -2.9979
C -0.9180 -1.8312 3.8358
C -0.1540 -2.0069 0.1415
H 1.7585 2.0340 1.1104
H -0.7095 0.9388 -3.7647
H 3.4526 0.6258 -1.1160
H 0.5956 0.7038 1.0667
C -0.9975 -1.6122 2.3566
H -2.2587 -1.2016 -2.2726
H -0.5668 -1.6572 -2.4194
H 2.5392 3.5398 -1.4510
Si 1.1420 1.5100 -1.2243
Si -0.8179 0.8029 -2.2906
H 0.8428 3.9226 -1.7432
C -2.1376 -0.6950 0.4494
H 2.2876 -0.6965 -1.1277
C 1.6223 3.1809 -1.9225
C -2.0464 -0.8703 1.8223
C 0.8563 1.6639 0.6192
H 0.0473 2.3634 0.8334
C -1.1910 -1.2555 -0.4134
H 0.7587 -2.7674 1.9299

Rotational constants (GHz): 0.766, 0.212, 0.195

C=CC[C@H]1C(=O)NC(=O)[C@@H]1[C@@H]1CO1, C9H11NO3:

24
C=CC[C@H]1C(=O)NC(=O)[C@@H]1[C@@H]1CO1
H 0.9337 2.8729 -1.6947
C 0.0614 -1.6626 -1.5239
H -1.6731 -1.5607 0.6288
C 0.9391 1.4575 -0.0086
C -0.4011 0.5742 -1.9696
C 0.2252 -0.9542 -0.1909
C -0.6150 -1.6321 0.8923
C 1.4003 2.6254 -0.7532
H 1.0817 1.4551 1.0675
C -0.1393 0.5139 -0.4700
H -1.0891 0.0782 3.8934
O -0.7062 1.5379 -2.6260
O 2.1551 1.4006 -0.7541
C -0.3828 -1.0130 2.2334
H -0.3524 -2.6910 0.9068
N -0.2670 -0.7061 -2.4673
H 1.8654 3.4347 -0.2058
H 0.6206 -1.1028 2.6379
H -2.3207 -0.2533 2.5565
H -0.4161 -0.9266 -3.4390
H 1.2840 -1.0310 0.0691
C -1.3099 -0.3573 2.9299
O 0.1791 -2.8404 -1.7439
H -1.0730 0.7812 0.0318

Rotational constants (GHz): 0.930, 0.731, 0.508

O=C(O)c1cc(C(F)(F)F)cc(C2CC2)n1, C10H8F3NO2:

24
O=C(O)c1cc(C(F)(F)F)cc(C2CC2)n1
C -0.4432 0.4075 -0.3876
H -0.4235 2.8197 -2.8614
O 3.0520 -1.3330 -1.0638
H 0.9625 1.7906 -2.2563
H 2.3797 -0.7945 -1.5154
O 3.2025 -2.1505 1.0065
H -2.0617 0.8384 0.9635
H -1.6134 0.7304 -3.6208
C -0.5393 -0.3695 1.8807
H -0.2121 -0.2714 -3.0049
C -0.7948 0.6336 -2.9251
C 0.6846 -0.9976 1.6991
C 1.2730 -0.8729 0.4511
F -2.0263 0.5718 3.4404
C -1.1123 0.3392 0.8371
C 2.6034 -1.5218 0.1789
C -1.2671 -0.4980 3.1916
F -2.0750 -1.5643 3.1848
C -0.0913 1.8688 -2.4756
C -1.0194 1.1516 -1.5239
H 1.1801 -1.5575 2.4769
F -0.4228 -0.6436 4.2117
N 0.7357 -0.1969 -0.5658
H -1.9712 1.6200 -1.3216

Rotational constants (GHz): 0.652, 0.384, 0.257

O/N=C/c1c[nH]c2ccccc12, C9H8N2O:

20
O/N=C/c1c[nH]c2ccccc12
H 0.8104 0.2484 3.1144
C -1.5428 1.1545 1.7557
H -3.0079 1.2451 -1.3085
C -0.1417 0.0824 0.0449
O 2.2648 -1.8158 -3.1287
C -0.3813 0.4859 1.3736
C -2.2560 1.0233 -0.5646
H 1.8007 -1.7691 -3.9667
H -1.7111 1.4570 2.7800
H -0.9296 0.0559 -1.9595
H 2.8340 -1.6128 -0.8830
C 1.6128 -0.5328 1.3235
C -1.1007 0.3597 -0.9380
H 2.5361 -0.9159 1.7232
N 1.3700 -1.1782 -2.2515
N 0.7034 0.0983 2.1299
C -2.4749 1.4166 0.7668
C 1.1436 -0.5693 0.0334
C 1.8595 -1.1657 -1.0689
H -3.3892 1.9324 1.0240

Rotational constants (GHz): 1.840, 0.663, 0.488

C=C(C)c1ccc(C(N)=O)o1, C8H9NO2:

20
C=C(C)c1ccc(C(N)=O)o1
C 0.2602 0.4479 -0.2958
H 0.9797 3.7805 0.0016
C -0.8390 -2.9311 0.1611
H -0.6825 1.2432 2.0854
C -0.2041 2.0202 1.5086
N -1.3797 -2.8374 1.4014
C 0.9846 2.8304 -0.5260
O -0.3360 -0.5555 0.4078
C 0.7107 -0.0341 -1.4925
H 2.0183 2.5596 -0.7416
H 0.5614 -2.1341 -2.3102
H -0.1565 3.0114 1.9346
C 0.3729 -1.4169 -1.5321
O -0.8167 -3.9568 -0.4932
H -1.4051 -1.9641 1.8912
C -0.2581 -1.6818 -0.3596
C 0.3146 1.7718 0.2991
H 0.4739 2.9617 -1.4804
H -1.8199 -3.6500 1.7893
H 1.2214 0.5351 -2.2487

Rotational constants (GHz): 2.734, 0.658, 0.532

O=[N+]([O-])CCOO, C2H5NO4:

12
O=[N+]([O-])CCOO
H 1.3601 0.2366 0.5284
H 0.1517 0.9073 1.6729
H -1.5113 1.0982 -0.1144
H 0.9314 -1.0765 -1.5580
O -1.1719 -1.1630 1.7452
C 0.3075 0.3329 0.7656
H -0.0077 1.8763 -0.6763
N -0.2003 -1.0436 1.0209
O 0.7980 -0.1959 -1.9390
O -0.5575 0.0588 -1.4971
O 0.3722 -1.9613 0.4461
C -0.4722 0.9303 -0.3941

Rotational constants (GHz): 4.742, 2.076, 1.740